**Computed binding of pairs of molecules (isolated molecules, best geometry found, against the relaxed molecules far apart, machine-learned potential, ±0.1 kcal/mol)**

pair: binding energy (kcal/mol)
CC1CC1 with hydrogen chloride, Cl: 3.5
C[C@@H]([SiH3])CN with hydrogen sulfide, S: 3.5
S=CC1CCC1 with bromomethane, CBr: 3.7
OC/C=C/[SiH3] with acetylene, C#C: 4.0
CC(C)=NO with acetylene, C#C: 4.2
NCC[C@@H](F)S with acetonitrile, CC#N: 4.8
NC(=O)CF with methyl formate, COC=O: 7.9
methylammonium, C[NH3+] with acetylene, C#C: 9.9